Calculated forces (±0.2 kcal/mol/Å), one bond to hydrogen stretched or pressed. Atoms in the order of the SMILES, hydrogens last

molecule,bond,relaxed length (Å),length (Å),"force on H, away from its neighbour (kcal/mol/Å)",energy above the relaxed shape (kcal/mol)
N/C=C(\CCl)C1CC1,C8–H18,1.078,1.186,-64.0,3.8
CC#C[C@@H](NCC(C)=O)C(=O)O,C1–H15,1.088,1.002,85.5,3.4
N[C@@H](F)CF,N1–H6,1.010,1.111,-75.9,4.3
C=CC[C@@H](Cc1ccc(C)cc1)N=O,C5–H22,1.092,0.962,144.4,8.2
NC(=O)[C@@H]1C=C(F)C1,N1–H10,1.004,0.923,112.3,4.1
NC(=O)[C@H]1CC[C@H](c2ccc([N+](=O)[O-])cc2)CC1,C17–H32,1.090,1.200,-59.6,3.6